# Bonds broken and formed (computed, isolated molecules, 298.15 K, bond dissociation enthalpies in kJ/mol, ±2 kJ/mol)

BrC(Cc1ccccc1)c1ccco1 + hydrogen ([H][H]) → CC(Br)c1ccco1 + benzene (c1ccccc1)
Broken: C-C in BrC(Cc1ccccc1)c1ccco1 426.0, H-H in hydrogen ([H][H]) 435.4
Formed: C-H in CC(Br)c1ccco1 417.3, C-H in benzene (c1ccccc1) 471.0
ΔH = 861.4 - 888.3 = -26.9 kJ/mol

BrCCBr + chloromethane (CCl) → methane (C) + ClC(Br)CBr
Broken: H-C in BrCCBr 407.5, C-Cl in chloromethane (CCl) 349.7
Formed: H-C in methane (C) 438.0, C-Cl in ClC(Br)CBr 321.6
ΔH = 757.2 - 759.6 = -2.4 kJ/mol